Computed geometry (gas phase, Å, at the energy minimum)

**CC(=O)[C@H]1C[C@H](S)S[C@@H]2CSCC[C@H]21, C10H16OS3**

Rotational constants (GHz): 0.698, 0.371, 0.272

30
CC(=O)[C@H]1C[C@H](S)S[C@@H]2CSCC[C@H]21 C10H16OS3
H -2.155 -0.178 -2.840
C -1.348 0.165 2.943
O 0.294 -1.202 1.899
C -0.366 -0.185 1.857
H -1.792 -1.347 -0.042
H -0.421 1.027 -1.385
H -1.312 -0.573 3.737
H 4.689 0.766 0.657
C -0.223 0.822 0.722
H 1.176 1.972 1.905
H 1.362 -1.877 -2.819
H -1.128 1.158 3.338
C 1.104 1.581 0.886
C -2.129 -1.003 -2.125
H 2.360 -0.133 1.268
H 0.479 -0.402 -3.221
C 0.721 -0.737 -1.102
S 3.798 1.743 0.862
S 2.319 0.137 -1.112
H -1.022 1.558 0.845
H -2.352 0.208 2.517
H 0.790 -1.584 -0.421
H 1.109 2.433 0.204
S -0.960 -2.248 -2.705
C -1.778 -0.502 -0.734
C 2.326 0.722 0.598
H -2.546 0.208 -0.408
H -3.107 -1.482 -2.130
C 0.526 -1.243 -2.526
C -0.414 0.194 -0.670

**CC(=O)[C@H]1C[C@H](S)S[C@@H]2CSCC[C@@H]21, C10H16OS3**

Rotational constants (GHz): 0.538, 0.461, 0.313

30
CC(=O)[C@H]1C[C@H](S)S[C@@H]2CSCC[C@@H]21 C10H16OS3
C -0.037 -0.866 -2.064
C -0.016 0.251 2.407
H 3.097 2.141 1.562
S 2.944 1.269 0.560
O -1.064 -0.667 -2.674
C -0.924 0.199 0.032
C -1.525 -1.163 0.439
H -0.720 -1.890 0.578
C -0.647 1.056 1.277
H -3.098 -0.333 1.670
H -2.834 -2.056 1.906
H -1.604 1.432 1.646
H 1.051 -0.616 -0.244
H 1.813 0.979 -2.004
H 1.874 3.052 -0.630
H 0.257 1.808 -1.909
H 0.988 -2.701 -1.765
H -2.150 -1.525 -0.378
S -1.265 -0.836 3.168
C 0.970 -1.896 -2.501
H 0.334 0.911 3.197
C -2.333 -1.108 1.723
S 0.206 2.617 0.911
C 0.318 -0.050 -0.827
H 0.707 -2.294 -3.476
H 0.834 -0.329 2.052
H -1.648 0.735 -0.585
C 1.517 2.112 -0.212
H 1.972 -1.465 -2.524
C 0.986 1.232 -1.335

**CC(=O)[C@H]1C[C@@H](S)S[C@H]2CSCC[C@H]21, C10H16OS3**

Rotational constants (GHz): 0.526, 0.457, 0.278

30
CC(=O)[C@H]1C[C@@H](S)S[C@H]2CSCC[C@H]21 C10H16OS3
S -0.386 -0.655 -2.413
C -1.084 0.262 2.067
H -2.954 -0.448 0.275
H 2.923 -1.126 -0.828
H -0.849 -1.537 0.996
H 0.505 1.911 0.853
C 2.166 1.677 -0.479
C 2.222 -0.791 -1.595
C 0.529 -0.135 0.176
H 2.872 1.353 0.290
C 0.801 -0.978 -1.075
H 1.272 -0.457 0.916
C -2.012 -0.208 -0.218
S -3.309 -0.809 -2.595
O -2.013 1.023 2.225
H -2.058 0.850 -0.478
H 0.053 1.713 -0.836
H 2.384 -1.393 -2.488
H -3.142 0.510 -2.753
H -0.515 0.322 4.119
H 2.300 2.747 -0.625
S 2.615 0.909 -2.051
H 0.689 -2.033 -0.803
H -1.909 -2.100 -1.253
H 0.191 -1.049 3.218
C -1.896 -1.033 -1.489
C -0.862 -0.466 0.749
C -0.090 0.002 3.173
H 0.818 0.577 2.986
C 0.736 1.361 -0.064

**C=CCc1ccc(C(=O)O)cc1, C10H10O2**

Rotational constants (GHz): 2.488, 0.467, 0.443

22
C=CCc1ccc(C(=O)O)cc1 C10H10O2
C 1.402 1.109 0.156
C -0.541 -2.981 0.781
C -0.674 -1.722 1.597
H 2.423 1.463 0.154
C -0.288 -0.472 0.861
H 0.271 4.395 -2.404
C -0.129 -3.048 -0.483
H 1.779 -0.575 1.424
C -1.236 0.243 0.129
H -1.619 1.932 -1.142
C -0.879 1.381 -0.582
H -2.264 -0.096 0.118
H -1.706 -1.638 1.946
C 0.881 3.024 -1.308
H -0.812 -3.895 1.297
O 2.011 3.445 -1.334
C 0.445 1.816 -0.570
O -0.127 3.631 -1.969
H -0.064 -3.999 -0.992
H -0.059 -1.822 2.495
C 1.034 -0.025 0.863
H 0.152 -2.164 -1.039

**C#CCCC(=O)C[C@H](O)[S@](C)=O, C8H12O3S**

Rotational constants (GHz): 1.241, 0.597, 0.513

24
C#CCCC(=O)C[C@H](O)[S@](C)=O C8H12O3S
H 2.151 -2.599 2.324
O 1.428 1.451 -0.490
C -0.147 -0.145 -1.295
C -1.217 2.715 0.399
H -0.211 -0.192 -2.386
C -1.821 1.562 1.065
H -2.611 -0.346 2.004
H -0.225 -2.828 -0.663
H -1.543 2.063 -1.641
C 2.154 -2.273 1.288
C -2.258 0.556 1.566
O 0.444 -2.491 -1.289
O -0.484 -2.281 1.189
H -1.940 3.527 0.328
S 0.657 -1.321 1.035
H 2.148 -3.126 0.614
H 3.008 -1.623 1.102
C 0.792 -1.231 -0.811
H 1.826 -1.008 -1.066
H -1.157 -0.314 -0.915
C 0.307 1.241 -0.905
H -0.377 3.073 0.994
H -0.217 3.230 -1.439
C -0.707 2.359 -1.008

**CC#C[C@H](CC=O)CS(C)(=O)=O, C8H12O3S**

Rotational constants (GHz): 0.912, 0.672, 0.446

24
CC#C[C@H](CC=O)CS(C)(=O)=O C8H12O3S
H 0.647 -0.126 2.564
O 0.788 -2.469 -0.651
C 0.767 -0.343 -2.138
O -0.935 -2.275 -2.427
H -1.963 -0.319 -0.864
C -0.274 1.240 0.480
H -1.821 -1.782 0.122
H 1.186 3.570 -1.193
C -0.096 -2.080 2.342
C -1.280 -0.916 -0.262
C 0.563 3.648 -0.304
C -0.728 -0.086 0.910
S -0.139 -1.667 -1.402
C 0.107 2.330 0.127
C 0.357 -0.781 1.736
H 0.701 -2.704 2.778
H 1.148 4.127 0.479
H 1.259 -0.966 1.155
O -1.250 -2.433 2.392
H 1.411 -0.819 -2.874
H 1.352 0.167 -1.380
H -1.589 0.054 1.567
H 0.073 0.339 -2.621
H -0.284 4.291 -0.537